Computed acidities (gas phase, 298.15 K, ±0.7 kcal/mol):

**NC(NS(=O)(=O)C1CCCCSC1)C1CCNCC1**

ion formed                          atom  deprotonation enthalpy (kcal/mol)
NC([N-]S(=O)(=O)C1CCCCSC1)C1CCNCC1  N     337.4
NC(NS(=O)(=O)[C-]1CCCCSC1)C1CCNCC1  C     356.9
NC(NS(=O)(=O)C1CCCCSC1)C1CC[N-]CC1  N     381.2

**NC(O)(C=NO)c1cc([N+](=O)[O-])cnn1**

ion formed                             atom  deprotonation enthalpy (kcal/mol)
NC([O-])(C=NO)c1cc([N+](=O)[O-])cnn1   O     345.2
[NH-]C(O)(C=NO)c1cc([N+](=O)[O-])cnn1  N     359.7

**NC(O)(OCC(F)(F)F)c1ocnc1Oc1nnsn1**

ion formed                            atom  deprotonation enthalpy (kcal/mol)
NC([O-])(OCC(F)(F)F)c1ocnc1Oc1nnsn1   O     333.5
[NH-]C(O)(OCC(F)(F)F)c1ocnc1Oc1nnsn1  N     353.4

**NC(O)c1c[nH]nn1**

ion formed           atom  deprotonation enthalpy (kcal/mol)
NC(O)c1c[n-]nn1      N     335.3
NC([O-])c1c[nH]nn1   O     366.7
[NH-]C(O)c1c[nH]nn1  N     379.6

**NC(O)c1cn(C(=O)NC(=O)c2ncc[nH]2)nn1**

ion formed                               atom  deprotonation enthalpy (kcal/mol)
NC(O)c1cn(C(=O)NC(=O)c2ncc[n-]2)nn1      N     328.9
NC(O)c1cn(C(=O)[N-]C(=O)c2ncc[nH]2)nn1   N     331.4
NC([O-])c1cn(C(=O)NC(=O)c2ncc[nH]2)nn1   O     361.3
[NH-]C(O)c1cn(C(=O)NC(=O)c2ncc[nH]2)nn1  N     373.4